# Bonds broken and formed, calculated (isolated molecules, 298.15 K, bond dissociation enthalpies in kJ/mol, from a machine-learned potential, ±2 kJ/mol)

NC(C(=O)O)c1cccs1 + ClCl (chlorine) → NC(Cl)c1cccs1 + O=C(O)Cl: ΔH -94.4 kJ/mol
  broken: C-C in NC(C(=O)O)c1cccs1 292.9, Cl-Cl in ClCl (chlorine) 242.0
  formed: C-Cl in NC(Cl)c1cccs1 277.3, C-Cl in O=C(O)Cl 352.0

OCc1cc(Cl)cc(-c2ccccc2)n1 + Br (hydrogen bromide) → OCc1cc(Cl)cc(Br)n1 + c1ccccc1 (benzene): ΔH 52.1 kJ/mol
  broken: C-C in OCc1cc(Cl)cc(-c2ccccc2)n1 484.4, Br-H in Br (hydrogen bromide) 364.7
  formed: C-Br in OCc1cc(Cl)cc(Br)n1 326.0, C-H in c1ccccc1 (benzene) 471.0